## Proton affinities (computed, gas phase, 298.15 K, machine-learned potential, ±0.02 eV)

### CSC1CCNCCO1

{"ion_formed": "CSC1CC[NH2+]CCO1", "atom": "N", "proton_affinity_ev": 9.776}
{"ion_formed": "C[SH+]C1CCNCCO1", "atom": "S", "proton_affinity_ev": 8.920}

### CSC1CCON1C#N

{"ion_formed": "CSC1CCON1C#[NH+]", "atom": "N", "proton_affinity_ev": 8.668}
{"ion_formed": "CSC1CCO[NH+]1C#N", "atom": "N", "proton_affinity_ev": 8.252}
{"ion_formed": "C[SH+]C1CCON1C#N", "atom": "S", "proton_affinity_ev": 8.251}
{"ion_formed": "CSC1CC[OH+]N1C#N", "atom": "O", "proton_affinity_ev": 7.823}

### CSC1CCOO1

{"ion_formed": "C[SH+]C1CCOO1", "atom": "S", "proton_affinity_ev": 8.640}
{"ion_formed": "CSC1CC[OH+]O1", "atom": "O", "proton_affinity_ev": 7.973}

### CSC1CCSC1

{"ion_formed": "C[SH+]C1CCSC1", "atom": "S", "proton_affinity_ev": 8.867}
{"ion_formed": "CSC1CC[SH+]C1", "atom": "S", "proton_affinity_ev": 8.844}

### CSC1CNCOC1

{"ion_formed": "CSC1C[NH2+]COC1", "atom": "N", "proton_affinity_ev": 9.627}
{"ion_formed": "C[SH+]C1CNCOC1", "atom": "S", "proton_affinity_ev": 8.951}

### CSC1COC(C)N1

{"ion_formed": "CSC1COC(C)[NH2+]1", "atom": "N", "proton_affinity_ev": 9.552}

### CSC1CSC(C)N1

{"ion_formed": "CSC1CSC(C)[NH2+]1", "atom": "N", "proton_affinity_ev": 9.436}

### CSC1NC1P(C)CF

{"ion_formed": "CSC1[NH2+]C1P(C)CF", "atom": "N", "proton_affinity_ev": 9.580}
{"ion_formed": "CSC1NC1[PH+](C)CF", "atom": "P", "proton_affinity_ev": 9.452}
{"ion_formed": "C[SH+]C1NC1P(C)CF", "atom": "S", "proton_affinity_ev": 8.713}

### CSC1NCCC1CN

{"ion_formed": "CSC1[NH2+]CCC1CN", "atom": "N", "proton_affinity_ev": 10.256}
{"ion_formed": "CSC1NCCC1C[NH3+]", "atom": "N", "proton_affinity_ev": 10.118}

### CSC1NCCC1Cl

{"ion_formed": "CSC1[NH2+]CCC1Cl", "atom": "N", "proton_affinity_ev": 9.627}
{"ion_formed": "C[SH+]C1NCCC1Cl", "atom": "S", "proton_affinity_ev": 8.897}

### CSC1NCCC1N

{"ion_formed": "CSC1[NH2+]CCC1N", "atom": "N", "proton_affinity_ev": 10.035}
{"ion_formed": "CSC1NCCC1[NH3+]", "atom": "N", "proton_affinity_ev": 9.793}

### CSC1NCCCS1

{"ion_formed": "CSC1[NH2+]CCCS1", "atom": "N", "proton_affinity_ev": 9.687}
{"ion_formed": "CSC1NCCC[SH+]1", "atom": "S", "proton_affinity_ev": 8.950}